Proton affinities (computed, isolated molecules, 298.15 K, ±0.02 eV)

CC(C)N=CC=CC=O:

ion formed: atom, proton affinity (eV)
CC(C)[NH+]=CC=CC=O: N, 9.750

CS(=O)CCN=O:

CS(=[OH+])CCN=O: O, 9.171

CCN(C)C=CCF:

CC[NH+](C)C=CCF: N, 9.560